Heats of reaction, computed (gas phase, 298.15 K, machine-learned potential, ±2 kJ/mol):

reaction                                                               type                                     reaction enthalpy (kJ/mol)  Gibbs energy of reaction (kJ/mol)
C=COCC(=C)C1CC1 + methane (C) = vinylcyclopropane (C=CC1CC1) + C=COCC  exchange of groups with methane          19                          10
C=COCC(=C)C1CO1 + hydrogen ([H][H]) = C=COCC(C)C1CO1                   hydrogenation of the C=C bond            -127                        -92
C=COCC(=C)CC + methane (C) = C=CCOC=C + propane (CCC)                  exchange of groups with methane          25                          19
C=COCC(=C)CC(C)=O + methane (C) = C=COCC(=C)CC + acetaldehyde (CC=O)   exchange of groups with methane          40                          32
C=COCC(=C)CCO + hydrogen ([H][H]) = C=COCC(C)CCO                       hydrogenation of the C=C bond            -117                        -83
C=COCC(=C)CCl + 1,3-butadiene (C=CC=C) = C=COCC1(CCl)CC=CCC1           Diels-Alder reaction with 1,3-butadiene  -172                        -106
C=COCC(=C)CF + water (O) = C=COCC(C)(O)CF                              addition of water to the C=C bond        -68                         -19
C=COCC(=C)CN + methane (C) = C=CCOC=C + ethylamine (CCN)               exchange of groups with methane          25                          17
C=COCC(=C)CO = C=COCC(=C)C=O + hydrogen ([H][H])                       loss of hydrogen from the alcohol        58                          21
C=COCC(=C)COC + methane (C) = C=CCOC=C + CCOC                          exchange of groups with methane          20                          12
C=COCC(=C)Cl + methane (C) = vinyl chloride (C=CCl) + C=COCC           exchange of groups with methane          19                          11
C=COCC(=C)F + 1,3-butadiene (C=CC=C) = C=COCC1(F)CC=CCC1               Diels-Alder reaction with 1,3-butadiene  -183                        -121